# Vibrations, calculated (gas phase, harmonic)

## COc1ccccc1C(=O)[C@@H]1[C@@H](S)NCN[C@@H]1Cl, C12H15ClN2O2S

Frequencies (harmonic, cm-1): 28, 42, 64, 83, 101, 127, 135, 152, 181, 187, 241, 257, 271, 288, 295, 314, 342, 381, 398, 420, 442, 465, 514, 530, 549, 569, 603, 637, 666, 682, 749, 766, 771, 809, 834, 846, 862, 874, 914, 953, 972, 979, 1000, 1025, 1047, 1066, 1083, 1119, 1141, 1152, 1164, 1178, 1182, 1182, 1212, 1216, 1243, 1265, 1273, 1281, 1295, 1321, 1328, 1332, 1347, 1393, 1430, 1474, 1490, 1493, 1507, 1509, 1516, 1516, 1529, 1629, 1648, 1732, 2726, 3026, 3029, 3080, 3095, 3101, 3119, 3149, 3161, 3190, 3203, 3215, 3227, 3489, 3544
Zero-point energy: 164.4 kcal/mol
Entropy at 298.15 K (vibrations below 60 cm^-1 counted as 60): 552.7 J/(mol K)
Rotational constants (GHz): 0.524, 0.249, 0.244

## COc1ccccc1C(=O)[C@@H]1[C@H](Cl)NCN[C@@H]1S, C12H15ClN2O2S

Frequencies (harmonic, cm-1): 13, 30, 65, 87, 110, 122, 139, 143, 181, 208, 222, 260, 272, 291, 301, 327, 332, 358, 377, 400, 442, 494, 506, 537, 550, 569, 599, 679, 710, 720, 766, 774, 801, 811, 854, 869, 878, 895, 933, 966, 973, 975, 998, 1022, 1044, 1065, 1080, 1098, 1137, 1139, 1156, 1181, 1182, 1207, 1213, 1233, 1246, 1273, 1282, 1288, 1310, 1318, 1328, 1333, 1356, 1394, 1428, 1459, 1473, 1492, 1508, 1509, 1516, 1522, 1530, 1628, 1646, 1722, 2696, 2924, 2963, 3028, 3061, 3101, 3117, 3144, 3161, 3187, 3195, 3213, 3225, 3498, 3530
Zero-point energy: 164.3 kcal/mol
Entropy at 298.15 K (vibrations below 60 cm^-1 counted as 60): 550.8 J/(mol K)
Rotational constants (GHz): 0.497, 0.285, 0.234

## COc1ccccc1C(=O)[C@H]1[C@H](Cl)NCN[C@@H]1S, C12H15ClN2O2S

Frequencies (harmonic, cm-1): 24, 36, 55, 92, 96, 126, 133, 155, 168, 207, 211, 238, 253, 282, 295, 340, 355, 367, 378, 396, 443, 454, 475, 524, 547, 568, 602, 663, 702, 752, 765, 773, 790, 809, 852, 865, 868, 874, 920, 973, 986, 1000, 1020, 1044, 1064, 1072, 1085, 1089, 1132, 1140, 1152, 1180, 1182, 1190, 1213, 1217, 1232, 1263, 1281, 1303, 1310, 1326, 1332, 1348, 1356, 1386, 1400, 1453, 1474, 1493, 1495, 1507, 1511, 1515, 1528, 1628, 1647, 1717, 2697, 2976, 2998, 3028, 3094, 3101, 3116, 3139, 3159, 3188, 3202, 3215, 3226, 3499, 3528
Zero-point energy: 164.2 kcal/mol
Entropy at 298.15 K (vibrations below 60 cm^-1 counted as 60): 554.4 J/(mol K)
Rotational constants (GHz): 0.501, 0.283, 0.229